Reaction enthalpies from bond strengths (computed, gas phase, 298.15 K, bond dissociation enthalpies in kcal/mol, ±0.5 kcal/mol):

CCn1cnc(SC)n1 + F → CCF + CSc1nc[nH]n1
Broken: C-N in CCn1cnc(SC)n1 84.6, F-H in F 136.3
Formed: C-F in CCF 113.1, N-H in CSc1nc[nH]n1 96.8
ΔH = 220.9 - 209.9 = 11.0 kcal/mol